**Bonds broken and formed (calculated, gas phase, 298.15 K, bond dissociation enthalpies in kJ/mol, from a machine-learned potential, ±2 kJ/mol)**

NCc1ccccc1CN + CCl (chloromethane) → C (methane) + NCc1ccccc1C(N)Cl: ΔH -38.5 kJ/mol
  broken: H-C in NCc1ccccc1CN 344.2, C-Cl in CCl (chloromethane) 349.7
  formed: H-C in C (methane) 438.0, C-Cl in NCc1ccccc1C(N)Cl 294.4